Enthalpies of isomers (calculated, gas phase, 298.15 K, ±0.7 kcal/mol):

**C12H14O3S**

| isomer | enthalpy above the lowest of these (kcal/mol) |
| --- | --- |
| COc1ccc(COC(=O)/C=C/SC)cc1 | 0.0 |
| Cc1ccc(/C=C/C(=O)OC[S@@](C)=O)cc1 | 3.7 |

**C12H11NO2**

| isomer | enthalpy above the lowest of these (kcal/mol) |
| --- | --- |
| CNc1ccc2ccccc2c1C(=O)O | 0.0 |
| CC(=O)c1ccc2cnc(CO)cc2c1 | 15.6 |
| Oc1ccccc1[C@@H](O)c1cccnc1 | 22.7 |
| C=Cc1cc2cc(C(C)=O)cc(N)c2o1 | 27.5 |
| O=CCCOc1cnc2ccccc2c1 | 31.8 |
| C[C@@H](c1ccccc1)c1oncc1C=O | 54.1 |